Conformers (calculated, isolated molecules, atoms numbered as in the SMILES, hydrogens last, ±0.4 kJ/mol):

**N[C@H](N1CN[C@@H](S)C1(C(=O)O)C(=O)O)S(N)(=O)=O**

conformer	shape	ΔE (kJ/mol)
1	H19-N1-C2-N3 -159°; N1-C2-N3-C4 162°; N5-C6-S7-H26 59°; C6-C8-C9-O10 -72°; C8-C9-O11-H27 11°; hydrogen bond O11-H···O13 1.71 Å	0.0
2	H19-N1-C2-N3 -161°; N1-C2-N3-C4 165°; N5-C6-S7-H26 -176°; C6-C8-C9-O10 -72°; C8-C9-O11-H27 10°; hydrogen bond O11-H···O13 1.70 Å	0.3
3	H19-N1-C2-N3 169°; N1-C2-N3-C4 -17°; N5-C6-S7-H26 176°; C6-C8-C9-O10 108°; C8-C9-O11-H27 -178°; hydrogen bond O14-H···O10 1.70 Å	4.5
4	H19-N1-C2-N3 -178°; N1-C2-N3-C4 151°; N5-C6-S7-H26 66°; C6-C8-C9-O10 6°; C8-C9-O11-H27 1°; hydrogen bond N1-H···O13 2.07 Å; hydrogen bond O11-H···N1 1.75 Å	9.4
5	H19-N1-C2-N3 73°; N1-C2-N3-C4 84°; N5-C6-S7-H26 -62°; C6-C8-C9-O10 -15°; C8-C9-O11-H27 -2°; hydrogen bond O11-H···O18 1.79 Å	14.7

**O=C(O)c1c[nH]c2cc(C(F)(F)F)ccc12**

conformer	shape	ΔE (kJ/mol)
1	O1-C2-O3-H17 0°; O1-C2-C4-C5 179°; C8-C9-C10-F11 -1°	0.0
2	O1-C2-O3-H17 0°; O1-C2-C4-C5 -1°; C8-C9-C10-F11 -1°	1.9
3	O1-C2-O3-H17 171°; O1-C2-C4-C5 -18°; C8-C9-C10-F11 -2°	28.9
4	O1-C2-O3-H17 174°; O1-C2-C4-C5 171°; C8-C9-C10-F11 -117°	28.9

**CSCNCc1ccccc1**

conformer	shape	ΔE (kJ/mol)
1	C1-S2-C3-N4 64°; S2-C3-N4-C5 72°; C3-N4-C5-C6 58°; N4-C5-C6-C7 78°	0.0
2	C1-S2-C3-N4 -67°; S2-C3-N4-C5 177°; C3-N4-C5-C6 -73°; N4-C5-C6-C7 132°	0.1
3	C1-S2-C3-N4 65°; S2-C3-N4-C5 76°; C3-N4-C5-C6 179°; N4-C5-C6-C7 -117°	1.5
4	C1-S2-C3-N4 -65°; S2-C3-N4-C5 -179°; C3-N4-C5-C6 178°; N4-C5-C6-C7 -128°	2.1
5	C1-S2-C3-N4 -65°; S2-C3-N4-C5 -179°; C3-N4-C5-C6 61°; N4-C5-C6-C7 -100°	2.2

**NCNC(=O)c1cccc(C(=O)O)c1**

conformer	shape	ΔE (kJ/mol)
1	H15-N1-C2-N3 -61°; N1-C2-N3-C4 69°; C2-N3-C4-O5 3°; N3-C4-C6-C7 168°; C9-C10-C11-O12 -179°	0.0
2	H15-N1-C2-N3 -58°; N1-C2-N3-C4 -68°; C2-N3-C4-O5 -3°; N3-C4-C6-C7 -162°; C9-C10-C11-O12 -1°	1.2
3	H15-N1-C2-N3 159°; N1-C2-N3-C4 167°; C2-N3-C4-O5 -3°; N3-C4-C6-C7 -162°; C9-C10-C11-O12 180°	8.6
4	H15-N1-C2-N3 81°; N1-C2-N3-C4 -167°; C2-N3-C4-O5 4°; N3-C4-C6-C7 160°; C9-C10-C11-O12 0°	9.3
5	H15-N1-C2-N3 83°; N1-C2-N3-C4 -168°; C2-N3-C4-O5 4°; N3-C4-C6-C7 -23°; C9-C10-C11-O12 -1°	11.2

**CO[C@@H]1CC[C@@H](c2ccc(C)cc2)CC1**

conformer	shape	ΔE (kJ/mol)
1	C1-O2-C3-C4 -74°; C5-C6-C7-C8 -118°; O2 on C3 equatorial; C7 on C6 equatorial	0.0
2	C1-O2-C3-C4 67°; C5-C6-C7-C8 -119°; O2 on C3 equatorial; C7 on C6 equatorial	8.8
3	C1-O2-C3-C4 -67°; C5-C6-C7-C8 65°	22.6
4	C1-O2-C3-C4 -79°; C5-C6-C7-C8 -123°	24.3
5	C1-O2-C3-C4 -79°; C5-C6-C7-C8 37°	26.0

**O=C(OC1CCCC1)[C@H]1CNc2ncsc21**

conformer	shape	ΔE (kJ/mol)
1	O1-C2-O3-C4 -1°; C2-O3-C4-C5 81°; O1-C2-C9-C10 11°	0.0
2	O1-C2-O3-C4 -1°; C2-O3-C4-C5 82°; O1-C2-C9-C10 12°	2.8
3	O1-C2-O3-C4 -2°; C2-O3-C4-C5 165°; O1-C2-C9-C10 5°	3.1
4	O1-C2-O3-C4 -4°; C2-O3-C4-C5 -77°; O1-C2-C9-C10 3°	3.5
5	O1-C2-O3-C4 -1°; C2-O3-C4-C5 -76°; O1-C2-C9-C10 23°	6.0